## Conformers, calculated (isolated molecules, atoms numbered as in the SMILES, hydrogens last, from a machine-learned potential, ±0.1 kcal/mol)

### O=S(=O)(CCc1ccccc1)NCF

conformer	shape	ΔE (kcal/mol)
1	O1-S2-C4-C5 -170°; S2-C4-C5-C6 -62°; C4-C5-C6-C7 -71°; O1-S2-N12-C13 -37°; S2-N12-C13-F14 -75°	0.00
2	O1-S2-C4-C5 -52°; S2-C4-C5-C6 179°; C4-C5-C6-C7 -96°; O1-S2-N12-C13 -176°; S2-N12-C13-F14 -79°	1.74
3	O1-S2-C4-C5 65°; S2-C4-C5-C6 180°; C4-C5-C6-C7 85°; O1-S2-N12-C13 41°; S2-N12-C13-F14 78°	2.26
4	O1-S2-C4-C5 68°; S2-C4-C5-C6 -179°; C4-C5-C6-C7 86°; O1-S2-N12-C13 -171°; S2-N12-C13-F14 -79°	2.27
5	O1-S2-C4-C5 -52°; S2-C4-C5-C6 -66°; C4-C5-C6-C7 102°; O1-S2-N12-C13 -40°; S2-N12-C13-F14 -81°	3.74

### CCc1c[nH]c2cc(Cc3ccccc3)ccc12

conformer	shape	ΔE (kcal/mol)
1	C1-C2-C3-C4 108°; C7-C8-C9-C10 33°; C8-C9-C10-C11 -111°	0.00
2	C1-C2-C3-C4 -107°; C7-C8-C9-C10 -117°; C8-C9-C10-C11 -125°	0.02
3	C1-C2-C3-C4 108°; C7-C8-C9-C10 -115°; C8-C9-C10-C11 61°	0.05
4	C1-C2-C3-C4 -6°; C7-C8-C9-C10 -34°; C8-C9-C10-C11 -67°	0.06
5	C1-C2-C3-C4 3°; C7-C8-C9-C10 -117°; C8-C9-C10-C11 -120°	0.08

### NCc1cc(N)nc(C(N)=O)c1

conformer	shape	ΔE (kcal/mol)
1	H13-N1-C2-C3 70°; N1-C2-C3-C4 20°; C4-C5-N6-H18 162°; N7-C8-C9-N10 0°; C8-C9-N10-H20 -2°	0.00
2	H13-N1-C2-C3 -61°; N1-C2-C3-C4 -106°; C4-C5-N6-H18 -27°; N7-C8-C9-N10 -1°; C8-C9-N10-H20 178°	0.60
3	H13-N1-C2-C3 67°; N1-C2-C3-C4 -146°; C4-C5-N6-H18 163°; N7-C8-C9-N10 0°; C8-C9-N10-H20 -177°	1.25
4	H13-N1-C2-C3 172°; N1-C2-C3-C4 -22°; C4-C5-N6-H18 163°; N7-C8-C9-N10 -143°; C8-C9-N10-H20 23°	7.92
5	H13-N1-C2-C3 69°; N1-C2-C3-C4 -135°; C4-C5-N6-H18 -164°; N7-C8-C9-N10 148°; C8-C9-N10-H20 -173°	8.00